Electron affinities of radicals, calculated (isolated molecules, 298.15 K, from a machine-learned potential, ±0.6 kcal/mol)

radical	anion	electron affinity (kcal/mol)
[C]#Cc1oc(NC(C)=O)cc1CN	[C-]#Cc1oc(NC(C)=O)cc1CN	68.9
C#Cc1oc([N]C(C)=O)cc1CN	C#Cc1oc([N-]C(C)=O)cc1CN	61.8
C#Cc1oc(NC([CH2])=O)cc1CN	C#Cc1oc(NC([CH2-])=O)cc1CN	49.5
C#Cc1oc(NC(C)=O)cc1C[NH]	C#Cc1oc(NC(C)=O)cc1C[NH-]	28.2
COC(=O)[C](CSC)OC(C)=O	COC(=O)[C-](CSC)OC(C)=O	47.1
[CH2]C(=O)OC(CSC)C(=O)OC	[CH2-]C(=O)OC(CSC)C(=O)OC	47.8
O=C([N]CF)c1cccc(F)c1	O=C([N-]CF)c1cccc(F)c1	79.6
C=C(C)COC(=O)[CH]COC	C=C(C)COC(=O)[CH-]COC	49.0
CC1CCCC(C(C)C)[N]1	CC1CCCC(C(C)C)[N-]1	23.1
O=C[C]1CCCCC1c1ccccc1	O=C[C-]1CCCCC1c1ccccc1	43.6